Computed bonds broken and formed (isolated molecules, 298.15 K, bond dissociation enthalpies in kJ/mol, ±3 kJ/mol)

Nc1cc(S(=O)(=O)c2cc(Br)cc(C(F)(F)F)c2Cl)on1 + C → Cc1cc(Br)cc(S(=O)(=O)c2cc(N)no2)c1Cl + FC(F)F: ΔH -7.0 kJ/mol
  broken: C-C in Nc1cc(S(=O)(=O)c2cc(Br)cc(C(F)(F)F)c2Cl)on1 447.3, C-H in C 438.0
  formed: C-C in Cc1cc(Br)cc(S(=O)(=O)c2cc(N)no2)c1Cl 446.2, C-H in FC(F)F 446.1